**Conformers (computed, isolated molecules, atoms numbered as in the SMILES, hydrogens last, machine-learned potential, ±0.004 eV)**

NC(=O)OC(=O)[C@@H]1CCS[C@H]2CCSC[C@H]21:

conformer  shape                                                                                                                                                                                                  energy above the lowest (eV)
1          H17-N1-C2-O3 -4°; N1-C2-O4-C5 -4°; C2-O4-C5-O6 -2°; O4-C5-C7-C8 -51°; C5 on C7 axial; C12 on C11 equatorial; C15 on C16 axial; S10 on C11 axial; C7 on C16 equatorial; hydrogen bond N1-H···O6 1.89 Å  0.000
2          H17-N1-C2-O3 -3°; N1-C2-O4-C5 -5°; C2-O4-C5-O6 1°; O4-C5-C7-C8 -179°; C5 on C7 axial; C12 on C11 equatorial; C15 on C16 axial; S10 on C11 axial; C7 on C16 equatorial; hydrogen bond N1-H···O6 1.88 Å  0.004
3          H17-N1-C2-O3 -174°; N1-C2-O4-C5 -140°; C2-O4-C5-O6 33°; O4-C5-C7-C8 -173°; C5 on C7 axial; C12 on C11 equatorial; C15 on C16 axial; S10 on C11 axial; C7 on C16 equatorial                             0.057
4          H17-N1-C2-O3 -167°; N1-C2-O4-C5 166°; C2-O4-C5-O6 138°; O4-C5-C7-C8 -45°; C5 on C7 axial; C12 on C11 equatorial; C15 on C16 axial; S10 on C11 axial; C7 on C16 equatorial                              0.092
5          H17-N1-C2-O3 -15°; N1-C2-O4-C5 169°; C2-O4-C5-O6 131°; O4-C5-C7-C8 -105°; C5 on C7 axial; C12 on C11 equatorial; C15 on C16 axial; S10 on C11 axial; C7 on C16 equatorial                              0.125

NC(=O)OC(=O)N1C[C@@H](C=O)CC[C@H]1[N+](=O)[O-]:

conformer  shape                                                                                                                        energy above the lowest (eV)
1          H18-N1-C2-O3 1°; N1-C2-O4-C5 0°; C2-O4-C5-O6 -3°; O4-C5-N7-C8 -170°; C8-C9-C10-O11 -2°; hydrogen bond N1-H···O6 1.87 Å       0.000
2          H18-N1-C2-O3 -176°; N1-C2-O4-C5 -5°; C2-O4-C5-O6 -2°; O4-C5-N7-C8 -170°; C8-C9-C10-O11 127°; hydrogen bond N1-H···O6 1.87 Å  0.007
3          H18-N1-C2-O3 -171°; N1-C2-O4-C5 -81°; C2-O4-C5-O6 -8°; O4-C5-N7-C8 -168°; C8-C9-C10-O11 128°                                 0.087
4          H18-N1-C2-O3 0°; N1-C2-O4-C5 1°; C2-O4-C5-O6 5°; O4-C5-N7-C8 9°; C8-C9-C10-O11 123°; hydrogen bond N1-H···O6 1.87 Å          0.126

NC(=O)OC(=O)NC(=O)n1cnnn1:

conformer  shape                                                                                                                    energy above the lowest (eV)
1          H15-N1-C2-O3 0°; N1-C2-O4-C5 0°; C2-O4-C5-O6 0°; O4-C5-N7-C8 180°; C5-N7-C8-O9 0°; hydrogen bond N1-H···O6 1.90 Å        0.000
2          H15-N1-C2-O3 -1°; N1-C2-O4-C5 180°; C2-O4-C5-O6 179°; O4-C5-N7-C8 -179°; C5-N7-C8-O9 0°; hydrogen bond N7-H···O3 1.79 Å  0.002
3          H15-N1-C2-O3 -166°; N1-C2-O4-C5 -176°; C2-O4-C5-O6 -118°; O4-C5-N7-C8 3°; C5-N7-C8-O9 3°                                 0.031
4          H15-N1-C2-O3 -180°; N1-C2-O4-C5 -179°; C2-O4-C5-O6 0°; O4-C5-N7-C8 0°; C5-N7-C8-O9 0°                                    0.135

NC(=O)OC(=O)c1cc(N)c(C#CC(F)F)nn1:

conformer  shape                                                                                                                    energy above the lowest (eV)
1          H19-N1-C2-O3 13°; N1-C2-O4-C5 157°; C2-O4-C5-O6 138°; O4-C5-C7-C8 163°; C8-C9-N10-H22 -169°                              0.000
2          H19-N1-C2-O3 13°; N1-C2-O4-C5 157°; C2-O4-C5-O6 137°; O4-C5-C7-C8 163°; C8-C9-N10-H22 14°                                0.002
3          H19-N1-C2-O3 180°; N1-C2-O4-C5 0°; C2-O4-C5-O6 0°; O4-C5-C7-C8 -1°; C8-C9-N10-H22 15°; hydrogen bond N1-H···O6 1.89 Å    0.039
4          H19-N1-C2-O3 0°; N1-C2-O4-C5 0°; C2-O4-C5-O6 0°; O4-C5-C7-C8 -179°; C8-C9-N10-H22 -169°; hydrogen bond N1-H···O6 1.88 Å  0.070

NC(=O)OC(=O)c1cccc(O)c1:

conformer  shape                                                                                                                       energy above the lowest (eV)
1          H14-N1-C2-O3 179°; N1-C2-O4-C5 1°; C2-O4-C5-O6 0°; O4-C5-C7-C8 180°; C10-C11-O12-H19 -180°; hydrogen bond N1-H···O6 1.88 Å  0.000
2          H14-N1-C2-O3 -4°; N1-C2-O4-C5 -5°; C2-O4-C5-O6 -1°; O4-C5-C7-C8 -2°; C10-C11-O12-H19 180°; hydrogen bond N1-H···O6 1.88 Å   0.006
3          H14-N1-C2-O3 0°; N1-C2-O4-C5 0°; C2-O4-C5-O6 0°; O4-C5-C7-C8 0°; C10-C11-O12-H19 0°; hydrogen bond N1-H···O6 1.87 Å         0.025
4          H14-N1-C2-O3 0°; N1-C2-O4-C5 0°; C2-O4-C5-O6 -1°; O4-C5-C7-C8 180°; C10-C11-O12-H19 0°; hydrogen bond N1-H···O6 1.87 Å      0.031
5          H14-N1-C2-O3 -16°; N1-C2-O4-C5 172°; C2-O4-C5-O6 111°; O4-C5-C7-C8 -9°; C10-C11-O12-H19 179°                                0.173

NC(=O)O[C@@H]([C@@H]1CN1)[N+](=O)[O-]:

conformer  shape                                                                                        energy above the lowest (eV)
1          H12-N1-C2-O3 12°; N1-C2-O4-C5 175°; C2-O4-C5-C6 168°; O4-C5-C6-C7 36°; O4-C5-N9-O10 171°     0.000
2          H12-N1-C2-O3 12°; N1-C2-O4-C5 178°; C2-O4-C5-C6 164°; O4-C5-C6-C7 24°; O4-C5-N9-O10 174°     0.004
3          H12-N1-C2-O3 14°; N1-C2-O4-C5 177°; C2-O4-C5-C6 173°; O4-C5-C6-C7 -85°; O4-C5-N9-O10 159°    0.030
4          H12-N1-C2-O3 163°; N1-C2-O4-C5 173°; C2-O4-C5-C6 166°; O4-C5-C6-C7 160°; O4-C5-N9-O10 170°   0.030
5          H12-N1-C2-O3 164°; N1-C2-O4-C5 170°; C2-O4-C5-C6 150°; O4-C5-C6-C7 -80°; O4-C5-N9-O10 -156°  0.040